Distorted molecules, computed positions (Å), displacements from the relaxed shape (Å), forces (eV/Å, ±0.009) and work on the way back, half of force times distance (eV). Atoms in the order of the SMILES, hydrogens last

N=CCCCO

Positions:
N1 -1.725 -0.745 0.322
C2 -1.040 -1.083 -0.727
C3 0.397 -0.602 -0.976
C4 1.115 -0.064 0.225
C5 0.627 1.403 0.610
O6 -0.480 1.350 1.647
H7 -2.640 -1.115 0.169
H8 -1.446 -1.581 -1.612
H9 0.970 -1.537 -1.236
H10 0.404 0.031 -1.757
H11 1.089 -0.609 1.165
H12 2.103 0.062 -0.046
H13 0.333 1.935 -0.193
H14 1.479 1.892 1.154
H15 -1.012 0.668 1.379

Displacements:
N1 0.006 0.009 0.061
C2 -0.001 -0.036 0.038
C3 0.010 0.031 -0.034
C4 0.015 -0.059 -0.028
C5 0.017 0.025 -0.070
O6 -0.030 -0.003 0.038
H7 0.034 0.010 -0.021
H8 0.013 0.046 -0.022
H9 0.036 -0.016 0.035
H10 -0.014 -0.021 0.039
H11 0.041 0.062 0.048
H12 -0.051 -0.017 -0.026
H13 -0.004 -0.022 0.019
H14 0.052 -0.015 -0.015
H15 0.048 0.010 0.061

Forces:
N1 1.325 -0.774 -1.701
C2 0.561 1.679 0.290
C3 -0.487 -4.780 3.553
C4 -2.076 2.804 0.998
C5 0.707 -2.986 5.068
O6 3.964 3.125 -0.550
H7 -0.976 -0.240 0.332
H8 -0.354 -0.255 0.373
H9 -0.589 0.766 -0.361
H10 0.107 2.202 -2.763
H11 -0.275 -0.504 -0.335
H12 2.255 0.100 -0.508
H13 -1.015 1.833 -2.679
H14 -0.931 -0.211 -0.622
H15 -2.216 -2.760 -1.093

Work:
N1 0.051
C2 0.025
C3 0.137
C4 0.112
C5 0.209
O6 0.075
H7 0.021
H8 0.012
H9 0.023
H10 0.078
H11 0.029
H12 0.052
H13 0.044
H14 0.018
H15 0.100

Sum of the work: 0.986 eV. Energy above the relaxed shape: 0.966 eV

CC(C)(C)/C=C/OP(=O)(O)O

Positions:
C1 0.378 -1.290 -2.238
C2 1.039 -0.670 -1.004
C3 2.250 -1.519 -0.605
C4 1.501 0.745 -1.334
C5 0.014 -0.777 0.147
C6 -0.384 0.358 0.799
O7 -1.281 0.187 1.853
P8 -2.229 1.384 2.245
O9 -1.626 2.709 2.244
O10 -3.448 1.191 1.263
O11 -2.821 0.889 3.617
H12 0.037 -2.304 -2.026
H13 1.089 -1.337 -3.064
H14 -0.481 -0.700 -2.555
H15 2.750 -1.094 0.266
H16 2.966 -1.566 -1.426
H17 1.946 -2.538 -0.360
H18 2.215 0.714 -2.158
H19 0.665 1.375 -1.639
H20 1.994 1.214 -0.482
H21 -0.346 -1.672 0.406
H22 -0.078 1.381 0.635
H23 -3.880 2.029 1.076
H24 -2.307 1.213 4.361

Displacements:
C1 0.000 0.000 0.000
C2 0.000 0.000 0.000
C3 0.000 0.000 0.000
C4 0.000 0.000 0.000
C5 -0.031 -0.078 0.021
C6 0.000 0.000 0.000
O7 0.000 0.000 0.000
P8 0.000 0.000 0.000
O9 0.000 0.000 0.000
O10 0.000 0.000 0.000
O11 0.000 0.000 0.000
H12 0.000 0.000 0.000
H13 0.000 0.000 0.000
H14 0.000 0.000 0.000
H15 0.000 0.000 0.000
H16 0.000 0.000 0.000
H17 0.000 0.000 0.000
H18 0.000 0.000 0.000
H19 0.000 0.000 0.000
H20 0.000 0.000 0.000
H21 0.000 0.000 0.000
H22 0.000 0.000 0.000
H23 0.000 0.000 0.000
H24 0.000 0.000 0.000

Forces:
C1 0.103 -0.010 -0.040
C2 -0.541 -0.729 0.499
C3 0.006 0.011 -0.038
C4 -0.190 -0.011 0.243
C5 1.810 6.276 -0.993
C6 0.164 -2.359 -0.595
O7 -0.123 0.256 0.170
P8 -0.032 -0.024 0.034
O9 0.015 0.002 -0.015
O10 -0.010 0.044 -0.013
O11 -0.016 -0.008 -0.011
H12 -0.004 -0.002 -0.016
H13 -0.005 -0.002 -0.030
H14 -0.023 0.013 -0.004
H15 -0.001 -0.005 -0.004
H16 0.041 -0.014 -0.015
H17 0.020 0.011 -0.011
H18 -0.013 -0.054 0.004
H19 -0.006 0.017 -0.004
H20 -0.001 0.004 -0.008
H21 -1.320 -3.270 0.951
H22 0.098 -0.116 -0.131
H23 0.015 -0.040 0.012
H24 0.015 0.009 0.016

Work:
C1 0.000
C2 0.000
C3 0.000
C4 0.000
C5 0.283
C6 0.000
O7 0.000
P8 0.000
O9 0.000
O10 0.000
O11 0.000
H12 0.000
H13 0.000
H14 0.000
H15 0.000
H16 0.000
H17 0.000
H18 0.000
H19 0.000
H20 0.000
H21 0.000
H22 0.000
H23 0.000
H24 0.000

Sum of the work: 0.283 eV. Energy above the relaxed shape: 0.269 eV

C[Si](C)(C)C/N=C\C=O

Positions:
C1 1.051 2.122 -0.200
Si2 0.406 0.448 -0.694
C3 1.468 -0.906 0.031
C4 0.319 0.285 -2.550
C5 -1.236 0.090 0.071
N6 -1.370 0.488 1.402
C7 -1.318 -0.460 2.255
C8 -1.266 -1.925 1.999
O9 -1.177 -2.715 2.913
H10 2.064 2.277 -0.576
H11 0.421 2.917 -0.599
H12 1.071 2.225 0.885
H13 1.491 -0.859 1.121
H14 1.111 -1.896 -0.258
H15 2.496 -0.811 -0.322
H16 1.315 0.366 -2.989
H17 -0.097 -0.678 -2.849
H18 -0.300 1.068 -2.987
H19 -1.973 1.015 -0.492
H20 -1.755 -0.728 -0.332
H21 -1.298 -0.200 3.310
H22 -1.300 -2.277 0.958

Displacements:
C1 0.000 0.000 0.000
Si2 0.000 0.000 0.000
C3 0.000 0.000 0.000
C4 0.000 0.000 0.000
C5 0.123 -0.154 0.093
N6 0.000 0.000 0.000
C7 0.000 0.000 0.000
C8 0.000 0.000 0.000
O9 0.000 0.000 0.000
H10 0.000 0.000 0.000
H11 0.000 0.000 0.000
H12 0.000 0.000 0.000
H13 0.000 0.000 0.000
H14 0.000 0.000 0.000
H15 0.000 0.000 0.000
H16 0.000 0.000 0.000
H17 0.000 0.000 0.000
H18 0.000 0.000 0.000
H19 0.000 0.000 0.000
H20 0.000 0.000 0.000
H21 0.000 0.000 0.000
H22 0.000 0.000 0.000

Forces:
C1 -0.109 -0.018 0.034
Si2 0.791 -0.309 0.026
C3 0.377 0.070 -0.158
C4 -0.117 -0.016 0.032
C5 -3.016 5.283 -3.382
N6 0.665 -1.005 1.339
C7 -0.121 0.061 1.034
C8 0.133 -0.085 0.015
O9 -0.029 0.057 -0.007
H10 -0.018 -0.037 -0.009
H11 -0.013 0.034 -0.004
H12 0.002 0.003 0.002
H13 -0.009 0.015 -0.001
H14 -0.017 0.015 -0.013
H15 0.073 -0.090 0.058
H16 -0.012 -0.004 0.049
H17 0.009 0.004 -0.004
H18 -0.015 0.009 -0.010
H19 2.018 -2.214 0.921
H20 -0.417 -1.718 0.010
H21 -0.164 -0.049 0.022
H22 -0.010 -0.008 0.047

Work:
C1 0.000
Si2 0.000
C3 0.000
C4 0.000
C5 0.750
N6 0.000
C7 0.000
C8 0.000
O9 0.000
H10 0.000
H11 0.000
H12 0.000
H13 0.000
H14 0.000
H15 0.000
H16 0.000
H17 0.000
H18 0.000
H19 0.000
H20 0.000
H21 0.000
H22 0.000

Sum of the work: 0.750 eV. Energy above the relaxed shape: 0.889 eV

C[S@](=O)[C@H]1C=CCC[C@@H]1C1CCC1

Positions:
C1 1.729 -3.454 -0.419
S2 1.909 -1.746 -0.948
O3 3.121 -1.232 -0.267
C4 0.417 -1.063 -0.117
C5 0.398 -1.171 1.284
C6 0.561 -0.458 2.291
C7 0.870 0.980 2.011
C8 1.258 1.216 0.555
C9 0.355 0.442 -0.409
C10 -1.084 0.921 -0.350
C11 -1.398 2.367 -0.799
C12 -2.706 1.836 -1.424
C13 -2.079 0.425 -1.426
H14 0.755 -3.837 -0.718
H15 1.866 -3.503 0.658
H16 2.517 -4.011 -0.919
H17 -0.393 -1.570 -0.656
H18 0.102 -2.386 1.629
H19 0.472 -0.757 3.330
H20 1.675 1.312 2.668
H21 -0.004 1.581 2.284
H22 2.286 0.891 0.405
H23 1.205 2.280 0.321
H24 0.713 0.610 -1.431
H25 -1.504 0.742 0.643
H26 -0.694 2.686 -1.570
H27 -1.468 3.141 -0.038
H28 -3.021 2.254 -2.378
H29 -3.533 1.898 -0.718
H30 -1.558 0.226 -2.365
H31 -2.721 -0.421 -1.187

Displacements:
C1 0.000 0.000 0.000
S2 0.000 0.000 0.000
O3 0.000 0.000 0.000
C4 0.000 0.000 0.000
C5 0.049 0.202 -0.058
C6 0.000 0.000 0.000
C7 0.000 0.000 0.000
C8 0.000 0.000 0.000
C9 0.000 0.000 0.000
C10 0.000 0.000 0.000
C11 0.000 0.000 0.000
C12 0.000 0.000 0.000
C13 0.000 0.000 0.000
H14 0.000 0.000 0.000
H15 0.000 0.000 0.000
H16 0.000 0.000 0.000
H17 0.000 0.000 0.000
H18 0.000 0.000 0.000
H19 0.000 0.000 0.000
H20 0.000 0.000 0.000
H21 0.000 0.000 0.000
H22 0.000 0.000 0.000
H23 0.000 0.000 0.000
H24 0.000 0.000 0.000
H25 0.000 0.000 0.000
H26 0.000 0.000 0.000
H27 0.000 0.000 0.000
H28 0.000 0.000 0.000
H29 0.000 0.000 0.000
H30 0.000 0.000 0.000
H31 0.000 0.000 0.000

Forces:
C1 0.018 0.009 0.020
S2 0.062 -0.052 0.095
O3 -0.017 -0.007 -0.041
C4 0.361 1.860 -2.240
C5 -2.450 -10.829 -0.139
C6 1.156 4.943 3.499
C7 0.112 0.691 0.604
C8 -0.004 -0.048 0.011
C9 0.024 0.341 -0.803
C10 0.008 0.005 -0.024
C11 -0.001 -0.027 -0.006
C12 0.000 0.015 -0.017
C13 -0.004 0.006 0.002
H14 -0.007 0.007 0.013
H15 -0.026 0.005 -0.002
H16 0.012 0.001 -0.019
H17 -0.019 -0.053 0.353
H18 0.781 3.119 -0.959
H19 -0.048 -0.263 -0.303
H20 0.028 0.097 -0.030
H21 0.013 0.065 -0.003
H22 0.016 0.001 0.000
H23 -0.007 -0.009 0.000
H24 -0.006 0.129 -0.047
H25 -0.006 0.005 0.005
H26 -0.001 -0.002 0.009
H27 0.002 0.008 0.012
H28 0.004 -0.007 0.015
H29 0.005 -0.006 -0.007
H30 -0.001 0.002 0.003
H31 -0.006 -0.003 0.000

Work:
C1 0.000
S2 0.000
O3 0.000
C4 0.000
C5 1.150
C6 0.000
C7 0.000
C8 0.000
C9 0.000
C10 0.000
C11 0.000
C12 0.000
C13 0.000
H14 0.000
H15 0.000
H16 0.000
H17 0.000
H18 0.000
H19 0.000
H20 0.000
H21 0.000
H22 0.000
H23 0.000
H24 0.000
H25 0.000
H26 0.000
H27 0.000
H28 0.000
H29 0.000
H30 0.000
H31 0.000

Sum of the work: 1.150 eV. Energy above the relaxed shape: 1.278 eV

N[C@H](O)/C=C/CCO

Positions:
N1 -2.565 0.574 -0.634
C2 -1.637 -0.784 -0.417
O3 -2.874 -1.626 0.017
C4 -0.626 -0.366 0.431
C5 0.842 -0.590 -0.133
C6 1.717 -0.279 0.562
C7 2.478 0.895 0.062
O8 1.798 2.156 0.247
H9 -2.747 0.925 0.358
H10 -3.428 0.506 -1.142
H11 -1.525 -0.957 -1.563
H12 -2.102 -2.425 0.508
H13 -0.756 0.028 1.398
H14 0.828 -1.004 -0.856
H15 2.442 -1.175 0.610
H16 1.582 -0.019 1.714
H17 3.517 1.151 0.692
H18 2.896 0.809 -0.966
H19 0.968 1.960 -0.330

Displacements:
N1 0.088 -0.003 -0.009
C2 0.223 -0.175 0.090
O3 -0.234 0.017 -0.093
C4 0.006 -0.030 0.125
C5 0.236 -0.002 -0.015
C6 -0.128 -0.012 -0.092
C7 -0.044 -0.083 -0.025
O8 0.085 0.025 0.025
H9 0.211 0.052 0.064
H10 0.056 0.127 0.024
H11 0.046 -0.032 -0.051
H12 -0.037 -0.029 0.240
H13 0.044 -0.042 0.098
H14 0.086 -0.013 0.264
H15 -0.107 -0.075 0.002
H16 -0.018 0.067 0.013
H17 0.078 -0.037 0.058
H18 0.108 -0.002 -0.004
H19 0.111 0.024 -0.159

Forces:
N1 2.695 0.635 2.399
C2 -9.032 2.990 -4.972
O3 7.247 -3.602 2.498
C4 7.605 -1.978 -2.556
C5 -24.634 3.784 6.615
C6 18.986 4.528 15.703
C7 5.534 3.472 1.177
O8 -2.466 -2.226 -2.260
H9 -0.016 -0.703 -1.973
H10 -0.272 -0.876 0.003
H11 0.893 -0.467 2.374
H12 -4.131 2.571 -1.791
H13 -0.193 0.397 0.937
H14 0.044 -8.963 -16.531
H15 -0.068 1.212 0.030
H16 -0.385 -0.581 -2.265
H17 -2.591 -1.258 -1.265
H18 -0.800 -0.182 0.305
H19 1.582 1.247 1.571

Work:
N1 -0.107
C2 1.492
O3 0.995
C4 0.107
C5 2.960
C6 1.965
C7 0.281
O8 0.161
H9 0.083
H10 0.063
H11 0.033
H12 0.176
H13 -0.033
H14 2.122
H15 0.042
H16 0.031
H17 0.114
H18 0.044
H19 0.022

Sum of the work: 10.550 eV. Energy above the relaxed shape: 9.895 eV